# Computed proton affinities (gas phase, 298.15 K, machine-learned potential, ±2 kJ/mol)

## CN(C)C1CCC(=O)C(CO)C1

ion formed: atom, proton affinity (kJ/mol)
C[NH+](C)C1CCC(=O)C(CO)C1: N, 948.1

## CN(C)C1CCC(=O)C(Cl)C1

C[NH+](C)C1CCC(=O)C(Cl)C1: N, 949.8
CN(C)C1CCC(=[OH+])C(Cl)C1: O, 856.0

## CN(C)C1CCC(=O)C(F)C1

C[NH+](C)C1CCC(=O)C(F)C1: N, 950.0